Computed isomers (gas phase, 298.15 K):

C10H22N2Si (±2 kJ/mol):

| isomer | relative enthalpy (kJ/mol) |
| --- | --- |
| C[Si](C)(C)N1[C@@H](CN)[C@@H]2CCC[C@@H]21 | 0.0 |
| C[Si](C)(C)[C@@H]1CCN[C@@H]2CC[C@]12N | 68.8 |
| C[Si](C)(C)C[C@@]12NCCC[C@@H]1[C@@H]2N | 78.6 |

C10H12F3N3S (±3 kJ/mol):

| isomer | relative enthalpy (kJ/mol) |
| --- | --- |
| C[C@@H](CC(F)(F)F)c1nc(C(C)(C)C#N)ns1 | 0.0 |
| FC(F)(F)[C@@H]1NCNC[C@H]1Sc1ccccn1 | 71.1 |
| NNc1ccccc1SC1CN(C(F)(F)F)C1 | 199.0 |

C8H11N3O (±0.9 kJ/mol):

| isomer | relative enthalpy (kJ/mol) |
| --- | --- |
| C=C[C@@H](N/C=C\C#N)NC(C)=O | 0.0 |
| C=C[C@@H](N/C=C/C#N)NC(C)=O | 10.7 |

C3H5N3O (±1.4 kJ/mol):

| isomer | relative enthalpy (kJ/mol) |
| --- | --- |
| Nc1cnc(O)[nH]1 | 0.0 |
| COc1ncn[nH]1 | 65.6 |
| NCc1ncno1 | 120.7 |
| OCc1cnn[nH]1 | 123.7 |

C9H20N2OSi (±1 kJ/mol):

| isomer | relative enthalpy (kJ/mol) |
| --- | --- |
| C[Si](C)(C)[C@@]1(N)CCC[C@@H]1C(N)=O | 0.0 |
| C[Si](C)(C)[C@@]1(N)CCC[C@H]1C(N)=O | 4.6 |

C5H7F3O2 (±1.9 kJ/mol):

| isomer | relative enthalpy (kJ/mol) |
| --- | --- |
| O[C@@H]1C[C@@H](C(F)(F)F)CO1 | 0.0 |
| FC(F)(F)O[C@@H]1CCOC1 | 45.5 |

C10H12O3 (±1 kJ/mol):

| isomer | relative enthalpy (kJ/mol) |
| --- | --- |
| CC(=O)O[C@@H]1CC[C@H]1c1ccco1 | 0.0 |
| CC(=O)O[C@@H]1CC[C@@H]1c1ccco1 | 1.0 |

C14H13NS (±3 kJ/mol):

| isomer | relative enthalpy (kJ/mol) |
| --- | --- |
| Nc1ccc(CC(=S)c2ccccc2)cc1 | 0.0 |
| N#C[C@@H](CCc1ccccc1)c1cccs1 | 9.7 |
| CSc1cccc(/C=C/c2ccncc2)c1 | 28.4 |
| CSc1ccc(/C=C/c2cccnc2)cc1 | 29.3 |
| C=CC(C=C)S/C=C/c1ccc(C#N)cc1 | 166.6 |